Conformers, computed (isolated molecules, atoms numbered as in the SMILES, hydrogens last, from a machine-learned potential, ±0.1 kcal/mol):

**CN(C)/C=N/C(=O)CCCO**

| conformer | shape | relative energy (kcal/mol) |
| --- | --- | --- |
| 1 | C1-N2-C4-N5 0°; C4-N5-C6-O7 -10°; N5-C6-C8-C9 83°; C6-C8-C9-C10 -52°; C8-C9-C10-O11 -50°; hydrogen bond O11-H···N5 1.99 Å | 0.00 |
| 2 | C1-N2-C4-N5 0°; C4-N5-C6-O7 5°; N5-C6-C8-C9 -55°; C6-C8-C9-C10 94°; C8-C9-C10-O11 -71°; hydrogen bond O11-H···N5 1.82 Å | 0.57 |
| 3 | C1-N2-C4-N5 -178°; C4-N5-C6-O7 14°; N5-C6-C8-C9 -176°; C6-C8-C9-C10 -82°; C8-C9-C10-O11 55°; hydrogen bond O11-H···O7 1.94 Å | 0.83 |
| 4 | C1-N2-C4-N5 -180°; C4-N5-C6-O7 -6°; N5-C6-C8-C9 170°; C6-C8-C9-C10 72°; C8-C9-C10-O11 -82°; hydrogen bond O11-H···O7 1.83 Å | 0.89 |

**CN(C)/C=N\C(=O)CCCO**

| conformer | shape | relative energy (kcal/mol) |
| --- | --- | --- |
| 1 | C1-N2-C4-N5 175°; C4-N5-C6-O7 -38°; N5-C6-C8-C9 178°; C6-C8-C9-C10 80°; C8-C9-C10-O11 -54°; hydrogen bond O11-H···O7 1.96 Å | 0.00 |
| 2 | C1-N2-C4-N5 -178°; C4-N5-C6-O7 32°; N5-C6-C8-C9 106°; C6-C8-C9-C10 73°; C8-C9-C10-O11 -71°; hydrogen bond O11-H···O7 1.88 Å | 0.61 |
| 3 | C1-N2-C4-N5 175°; C4-N5-C6-O7 -32°; N5-C6-C8-C9 91°; C6-C8-C9-C10 -52°; C8-C9-C10-O11 -51°; hydrogen bond O11-H···N5 2.09 Å | 0.72 |
| 4 | C1-N2-C4-N5 5°; C4-N5-C6-O7 32°; N5-C6-C8-C9 -82°; C6-C8-C9-C10 77°; C8-C9-C10-O11 -74°; hydrogen bond O11-H···N5 1.92 Å | 1.51 |
| 5 | C1-N2-C4-N5 4°; C4-N5-C6-O7 38°; N5-C6-C8-C9 -170°; C6-C8-C9-C10 73°; C8-C9-C10-O11 66° | 3.32 |

**CN(C)/C=N/C(=O)CCN**

| conformer | shape | relative energy (kcal/mol) |
| --- | --- | --- |
| 1 | C1-N2-C4-N5 -178°; C4-N5-C6-O7 6°; N5-C6-C8-C9 177°; C6-C8-C9-N10 -66°; C8-C9-N10-H22 71° | 0.00 |
| 2 | C1-N2-C4-N5 179°; C4-N5-C6-O7 -14°; N5-C6-C8-C9 -179°; C6-C8-C9-N10 66°; C8-C9-N10-H22 -71° | 0.00 |
| 3 | C1-N2-C4-N5 -1°; C4-N5-C6-O7 -2°; N5-C6-C8-C9 176°; C6-C8-C9-N10 -64°; C8-C9-N10-H22 -57° | 0.51 |
| 4 | C1-N2-C4-N5 -180°; C4-N5-C6-O7 4°; N5-C6-C8-C9 -179°; C6-C8-C9-N10 -177°; C8-C9-N10-H22 -65° | 1.80 |
| 5 | C1-N2-C4-N5 -2°; C4-N5-C6-O7 -7°; N5-C6-C8-C9 57°; C6-C8-C9-N10 -80°; C8-C9-N10-H22 58°; hydrogen bond N10-H···N5 2.23 Å | 1.99 |

**CN(C)/C=N/C(=O)C[SiH3]**

| conformer | shape | relative energy (kcal/mol) |
| --- | --- | --- |
| 1 | C1-N2-C4-N5 -180°; C4-N5-C6-O7 0°; N5-C6-C8-Si9 72° | 0.00 |
| 2 | C1-N2-C4-N5 178°; C4-N5-C6-O7 2°; N5-C6-C8-Si9 -70° | 0.01 |
| 3 | C1-N2-C4-N5 0°; C4-N5-C6-O7 1°; N5-C6-C8-Si9 -80° | 0.03 |
| 4 | C1-N2-C4-N5 -1°; C4-N5-C6-O7 -11°; N5-C6-C8-Si9 -167° | 1.25 |

**CN(C)/C=N/C(=O)Cc1ccc(F)cc1**

| conformer | shape | relative energy (kcal/mol) |
| --- | --- | --- |
| 1 | C1-N2-C4-N5 -176°; C4-N5-C6-O7 15°; N5-C6-C8-C9 75°; C6-C8-C9-C10 -96° | 0.00 |
| 2 | C1-N2-C4-N5 1°; C4-N5-C6-O7 14°; N5-C6-C8-C9 73°; C6-C8-C9-C10 80° | 0.00 |
| 3 | C1-N2-C4-N5 0°; C4-N5-C6-O7 7°; N5-C6-C8-C9 73°; C6-C8-C9-C10 81° | 0.01 |
| 4 | C1-N2-C4-N5 1°; C4-N5-C6-O7 2°; N5-C6-C8-C9 -73°; C6-C8-C9-C10 -81° | 0.05 |
| 5 | C1-N2-C4-N5 177°; C4-N5-C6-O7 -5°; N5-C6-C8-C9 -166°; C6-C8-C9-C10 -67° | 0.64 |

**CN(C)CC(=O)/N=C/C#N**

| conformer | shape | relative energy (kcal/mol) |
| --- | --- | --- |
| 1 | C1-N2-C4-C5 -162°; N2-C4-C5-O6 -107°; C4-C5-N7-C8 -89° | 0.00 |
| 2 | C1-N2-C4-C5 -70°; N2-C4-C5-O6 -3°; C4-C5-N7-C8 -144° | 0.63 |
| 3 | C1-N2-C4-C5 -65°; N2-C4-C5-O6 0°; C4-C5-N7-C8 179° | 1.13 |
| 4 | C1-N2-C4-C5 66°; N2-C4-C5-O6 82°; C4-C5-N7-C8 -135° | 1.61 |
| 5 | C1-N2-C4-C5 63°; N2-C4-C5-O6 78°; C4-C5-N7-C8 -134° | 1.63 |